Conformers (calculated, isolated molecules, atoms numbered as in the SMILES, hydrogens last, ±0.1 kcal/mol):

NC[C@H](Br)CCO:

| conformer | shape | energy above the lowest (kcal/mol) |
| --- | --- | --- |
| 1 | H8-N1-C2-C3 -174°; N1-C2-C3-Br4 -164°; C2-C3-C5-C6 -71°; C3-C5-C6-O7 77°; C5-C6-O7-H17 -66°; hydrogen bond O7-H···N1 1.87 Å | 0.00 |
| 2 | H8-N1-C2-C3 -58°; N1-C2-C3-Br4 65°; C2-C3-C5-C6 -170°; C3-C5-C6-O7 61°; C5-C6-O7-H17 -171° | 1.00 |
| 3 | H8-N1-C2-C3 -66°; N1-C2-C3-Br4 70°; C2-C3-C5-C6 -56°; C3-C5-C6-O7 -55°; C5-C6-O7-H17 -177° | 1.22 |
| 4 | H8-N1-C2-C3 62°; N1-C2-C3-Br4 177°; C2-C3-C5-C6 45°; C3-C5-C6-O7 -82°; C5-C6-O7-H17 23°; hydrogen bond O7-H···N1 1.96 Å | 1.28 |
| 5 | H8-N1-C2-C3 58°; N1-C2-C3-Br4 -171°; C2-C3-C5-C6 -171°; C3-C5-C6-O7 62°; C5-C6-O7-H17 -171° | 1.60 |

CC(=O)N/C=C/C=N\Cl:

| conformer | shape | energy above the lowest (kcal/mol) |
| --- | --- | --- |
| 1 | C1-C2-N4-C5 178°; C2-N4-C5-C6 180°; C5-C6-C7-N8 180° | 0.00 |
| 2 | C1-C2-N4-C5 0°; C2-N4-C5-C6 -180°; C5-C6-C7-N8 180° | 1.60 |
| 3 | C1-C2-N4-C5 -178°; C2-N4-C5-C6 0°; C5-C6-C7-N8 179° | 2.47 |
| 4 | C1-C2-N4-C5 0°; C2-N4-C5-C6 0°; C5-C6-C7-N8 180° | 4.33 |
| 5 | C1-C2-N4-C5 -180°; C2-N4-C5-C6 180°; C5-C6-C7-N8 2° | 4.78 |